## Computed enthalpies of isomers of C11H10F2 (gas phase, 298.15 K, from a machine-learned potential, ±1 kJ/mol)

isomer                   relative enthalpy (kJ/mol)
C=C/C=C/c1cccc(C(F)F)c1  0
C=C/C=C\c1cccc(C(F)F)c1  10